Proton affinities (computed, gas phase, 298.15 K, from a machine-learned potential, ±0.5 kcal/mol)

CCN=CCC(C)C

ion formed: atom | proton affinity (kcal/mol)
CC[NH+]=CCC(C)C: N | 228.6

NC(CCCO)B(O)O

[NH3+]C(CCCO)B(O)O: N | 235.4
NC(CCC[OH2+])B(O)O: O | 203.6

C=CCCC(=O)OO

C=CCCC(=[OH+])OO: O | 191.8